**Deprotonation enthalpies, computed (gas phase, 298.15 K, from a machine-learned potential, ±3 kJ/mol)**

CC(C)CNS(=O)(=O)c1cccc(S(C)(=O)=O)c1:

ion formed: atom | deprotonation enthalpy (kJ/mol)
- CC(C)C[N-]S(=O)(=O)c1cccc(S(C)(=O)=O)c1: N | 1400
- [CH2-]S(=O)(=O)c1cccc(S(=O)(=O)NCC(C)C)c1: C | 1485

CC(C)CNS(=O)(=O)c1cccc(S)c1:

- CC(C)CNS(=O)(=O)c1cccc([S-])c1: S | 1374
- CC(C)C[N-]S(=O)(=O)c1cccc(S)c1: N | 1421

CC(C)c1cccc(S(=O)(=O)NCC#N)c1:

- CC(C)c1cccc(S(=O)(=O)[N-]CC#N)c1: N | 1387
- CC(C)c1cccc(S(=O)(=O)N[CH-]C#N)c1: C | 1471

CC(C)c1cccc(S(=O)(=O)NCC(=O)O)c1:

- CC(C)c1cccc(S(=O)(=O)NCC(=O)[O-])c1: O | 1362
- CC(C)c1cccc(S(=O)(=O)[N-]CC(=O)O)c1: N | 1374
- CC(C)c1cccc(S(=O)(=O)N[CH-]C(=O)O)c1: C | 1456

CC(C)c1cccc(S(=O)(=O)NCC(F)(F)F)c1:

- CC(C)c1cccc(S(=O)(=O)[N-]CC(F)(F)F)c1: N | 1394

CC(C)c1cccc(S(=O)(=O)NCC(N)=O)c1:

- CC(C)c1cccc(S(=O)(=O)[N-]CC(N)=O)c1: N | 1394
- CC(C)c1cccc(S(=O)(=O)NCC([NH-])=O)c1: N | 1431
- CC(C)c1cccc(S(=O)(=O)N[CH-]C(N)=O)c1: C | 1481